Calculated conformers (isolated molecules, atoms numbered as in the SMILES, hydrogens last, ±0.004 eV)

**CC(=O)N/C=C/C=C/C=C\Br**

| conformer | shape | relative energy (eV) |
| --- | --- | --- |
| 1 | C1-C2-N4-C5 -178°; C2-N4-C5-C6 180°; C5-C6-C7-C8 -180°; C7-C8-C9-C10 -180° | 0.000 |
| 2 | C1-C2-N4-C5 0°; C2-N4-C5-C6 179°; C5-C6-C7-C8 180°; C7-C8-C9-C10 180° | 0.063 |
| 3 | C1-C2-N4-C5 177°; C2-N4-C5-C6 1°; C5-C6-C7-C8 -179°; C7-C8-C9-C10 -180° | 0.090 |
| 4 | C1-C2-N4-C5 -178°; C2-N4-C5-C6 177°; C5-C6-C7-C8 -25°; C7-C8-C9-C10 179° | 0.149 |
| 5 | C1-C2-N4-C5 -1°; C2-N4-C5-C6 -1°; C5-C6-C7-C8 -180°; C7-C8-C9-C10 -180° | 0.205 |

**CC(=O)N/C=C/C=C\C=C\Br**

| conformer | shape | relative energy (eV) |
| --- | --- | --- |
| 1 | C1-C2-N4-C5 -179°; C2-N4-C5-C6 180°; C5-C6-C7-C8 180°; C7-C8-C9-C10 180° | 0.000 |
| 2 | C1-C2-N4-C5 -178°; C2-N4-C5-C6 180°; C5-C6-C7-C8 180°; C7-C8-C9-C10 -180° | 0.002 |
| 3 | C1-C2-N4-C5 177°; C2-N4-C5-C6 1°; C5-C6-C7-C8 -179°; C7-C8-C9-C10 180° | 0.072 |
| 4 | C1-C2-N4-C5 179°; C2-N4-C5-C6 180°; C5-C6-C7-C8 -177°; C7-C8-C9-C10 42° | 0.125 |

**O=[N+]([O-])[C@@H]1CCN=N1**

| conformer | shape | relative energy (eV) |
| --- | --- | --- |
| 1 | O1-N2-C4-C5 -137° | 0.000 |
| 2 | O1-N2-C4-C5 -134° | 0.022 |

**N#Cc1ccc(CC(=O)c2ccncc2)cc1**

| conformer | shape | relative energy (eV) |
| --- | --- | --- |
| 1 | C5-C6-C7-C8 131°; C6-C7-C8-O9 101°; C7-C8-C10-C11 -179° | 0.000 |
| 2 | C5-C6-C7-C8 89°; C6-C7-C8-O9 0°; C7-C8-C10-C11 -179° | 0.021 |

**C=CC[C@@H](O)/C=C/CCO**

| conformer | shape | relative energy (eV) |
| --- | --- | --- |
| 1 | C1-C2-C3-C4 117°; C2-C3-C4-O5 174°; C3-C4-O5-H17 174°; C3-C4-C6-C7 118°; C6-C7-C8-C9 103° | 0.000 |
| 2 | C1-C2-C3-C4 107°; C2-C3-C4-O5 60°; C3-C4-O5-H17 -67°; C3-C4-C6-C7 -119°; C6-C7-C8-C9 108° | 0.105 |
| 3 | C1-C2-C3-C4 121°; C2-C3-C4-O5 61°; C3-C4-O5-H17 177°; C3-C4-C6-C7 122°; C6-C7-C8-C9 119° | 0.111 |
| 4 | C1-C2-C3-C4 106°; C2-C3-C4-O5 -61°; C3-C4-O5-H17 46°; C3-C4-C6-C7 -125°; C6-C7-C8-C9 115° | 0.112 |
| 5 | C1-C2-C3-C4 119°; C2-C3-C4-O5 171°; C3-C4-O5-H17 171°; C3-C4-C6-C7 122°; C6-C7-C8-C9 112° | 0.124 |

**CCc1cc(C=O)cnc1N(C)C**

| conformer | shape | relative energy (eV) |
| --- | --- | --- |
| 1 | C1-C2-C3-C4 69°; C4-C5-C6-O7 -2°; N9-C10-N11-C12 10° | 0.000 |
| 2 | C1-C2-C3-C4 112°; C4-C5-C6-O7 2°; N9-C10-N11-C12 -7° | 0.004 |
| 3 | C1-C2-C3-C4 97°; C4-C5-C6-O7 2°; N9-C10-N11-C12 115° | 0.015 |
| 4 | C1-C2-C3-C4 -30°; C4-C5-C6-O7 180°; N9-C10-N11-C12 11° | 0.036 |